Conformers, computed (gas phase, atoms numbered as in the SMILES, hydrogens last, ±0.004 eV):

**C=C[C@@H]1CC(=O)N(C(C)(C)C)C1**

| conformer | shape | ΔE (eV) |
| --- | --- | --- |
| 1 | C1-C2-C3-C4 -124°; C5-N7-C8-C9 179° | 0.000 |
| 2 | C1-C2-C3-C4 -124°; C5-N7-C8-C9 61° | 0.024 |
| 3 | C1-C2-C3-C4 -8°; C5-N7-C8-C9 179° | 0.032 |
| 4 | C1-C2-C3-C4 11°; C5-N7-C8-C9 -60° | 0.042 |

**O=C(Nc1nn[nH]n1)Nc1cscc1C(=O)c1ccccc1**

| conformer | shape | ΔE (eV) |
| --- | --- | --- |
| 1 | O1-C2-N3-C4 -179°; C2-N3-C4-N5 -178°; O1-C2-N9-C10 0°; C2-N9-C10-C11 -5°; C13-C14-C15-O16 -157°; hydrogen bond N9-H···N8 2.03 Å; hydrogen bond N9-H···O16 2.02 Å | 0.000 |
| 2 | O1-C2-N3-C4 177°; C2-N3-C4-N5 1°; O1-C2-N9-C10 0°; C2-N9-C10-C11 5°; C13-C14-C15-O16 156°; hydrogen bond N9-H···N5 2.03 Å; hydrogen bond N9-H···O16 2.03 Å | 0.043 |
| 3 | O1-C2-N3-C4 173°; C2-N3-C4-N5 -167°; O1-C2-N9-C10 -1°; C2-N9-C10-C11 5°; C13-C14-C15-O16 38°; hydrogen bond N9-H···N8 1.94 Å | 0.091 |

**COC(=O)c1ccc2nc(F)[nH]c2c1**

| conformer | shape | ΔE (eV) |
| --- | --- | --- |
| 1 | C1-O2-C3-O4 0°; O2-C3-C5-C6 0° | 0.000 |
| 2 | C1-O2-C3-O4 0°; O2-C3-C5-C6 -180° | 0.012 |

**C/N=C(\CNC(C)=O)c1ccco1**

| conformer | shape | ΔE (eV) |
| --- | --- | --- |
| 1 | N2-C3-C4-N5 -115°; C3-C4-N5-C6 88°; C4-N5-C6-C7 -173°; N2-C3-C9-C10 3° | 0.000 |
| 2 | N2-C3-C4-N5 -115°; C3-C4-N5-C6 89°; C4-N5-C6-C7 -174°; N2-C3-C9-C10 2° | 0.000 |
| 3 | N2-C3-C4-N5 114°; C3-C4-N5-C6 -91°; C4-N5-C6-C7 175°; N2-C3-C9-C10 -1° | 0.001 |